Enthalpies of homolysis, computed (gas phase, 298.15 K, ±2 kJ/mol)

**COC(=O)c1ccc(O)cc1**

bond: radicals formed | enthalpy of homolysis (kJ/mol)
- C-O: [CH3] + [O]C(=O)c1ccc(O)cc1 | 365.6
- O-H: COC(=O)c1ccc([O])cc1 + [H] | 372.4
- C-H: [CH2]OC(=O)c1ccc(O)cc1 + [H] | 414.6
- C-O: C[O] + O=[C]c1ccc(O)cc1 | 419.6
- C-C: CO[C]=O + Oc1cc[c]cc1 | 459.0
- C-O: COC(=O)c1cc[c]cc1 + [OH] | 470.5
- C-H: COC(=O)c1c[c]c(O)cc1 + [H] | 475.3
- C-H: COC(=O)c1[c]cc(O)cc1 + [H] | 475.9

**C=C(C)C(O)C(=O)CB(O)O**

- C-C: C=C(C)[CH]O + O=[C]CB(O)O | 280.1
- C-H: C=C(C)[C](O)C(=O)CB(O)O + [H] | 305.5
- C-O: C=C(C)[CH]C(=O)CB(O)O + [OH] | 321.0
- C-C: C=[C]C + O=C([CH]O)CB(O)O | 322.3
- C-C: C=C(C)C(O)[C]=O + [CH2]B(O)O | 355.9
- C-H: [CH2]C(=C)C(O)C(=O)CB(O)O + [H] | 360.8
- C-H: C=C(C)C(O)C(=O)[CH]B(O)O + [H] | 386.7
- C-B: [CH2]C(=O)C(O)C(=C)C + O[B]O | 416.2
- C-C: C=[C]C(O)C(=O)CB(O)O + [CH3] | 430.6
- O-H: C=C(C)C([O])C(=O)CB(O)O + [H] | 442.3
- C-H: [CH]=C(C)C(O)C(=O)CB(O)O + [H] | 466.0
- O-H: C=C(C)C(O)C(=O)CB([O])O + [H] | 492.6
- B-O: C=C(C)C(O)C(=O)C[B]O + [OH] | 636.1